Computed vibrations (gas phase, harmonic)

COC(=O)[C@@H]1C[C@H](Cl)CC[C@H]1C(C)=O, C10H15ClO3:

Vibrational wavenumbers, cm⁻¹: 28, 55, 68, 83, 113, 136, 149, 154, 186, 201, 234, 258, 288, 300, 342, 367, 423, 444, 481, 505, 591, 623, 685, 759, 788, 829, 856, 890, 903, 946, 972, 983, 1004, 1044, 1058, 1076, 1115, 1122, 1143, 1175, 1186, 1195, 1219, 1229, 1262, 1283, 1296, 1300, 1311, 1339, 1350, 1372, 1383, 1389, 1393, 1416, 1473, 1478, 1484, 1491, 1495, 1498, 1507, 1508, 1773, 1799, 3031, 3038, 3041, 3042, 3047, 3068, 3068, 3078, 3085, 3105, 3112, 3117, 3153, 3163, 3179
Zero-point energy: 6.579 eV
Entropy at 298.15 K (vibrations below 60 cm^-1 counted as 60): 513.1 J/(mol K)
Rotational constants (GHz): 0.863, 0.402, 0.307

COC(=O)[C@@H]1C[C@@H](F)CC[C@@H]1Cl, C8H12ClFO2:

Vibrational wavenumbers, cm⁻¹: 49, 72, 111, 126, 151, 170, 178, 192, 291, 321, 344, 382, 435, 446, 505, 555, 640, 683, 748, 772, 814, 850, 905, 924, 952, 984, 1011, 1056, 1064, 1089, 1104, 1170, 1173, 1186, 1215, 1218, 1234, 1260, 1292, 1336, 1340, 1349, 1368, 1391, 1397, 1409, 1419, 1476, 1480, 1484, 1490, 1496, 1509, 1801, 3038, 3048, 3055, 3068, 3069, 3084, 3105, 3110, 3123, 3132, 3151, 3182
Zero-point energy: 5.367 eV
Entropy at 298.15 K (vibrations below 60 cm^-1 counted as 60): 452.5 J/(mol K)
Rotational constants (GHz): 1.242, 0.592, 0.484

COC(=O)[C@@H]1C[C@@H](F)CC[C@H]1Cl, C8H12ClFO2:

Vibrational wavenumbers, cm⁻¹: 31, 73, 103, 104, 154, 190, 205, 216, 244, 328, 343, 352, 408, 415, 448, 511, 684, 744, 755, 783, 826, 856, 913, 939, 948, 997, 1014, 1057, 1068, 1106, 1119, 1137, 1185, 1187, 1210, 1230, 1234, 1253, 1296, 1324, 1347, 1366, 1377, 1391, 1394, 1404, 1421, 1477, 1481, 1488, 1497, 1502, 1507, 1789, 3042, 3048, 3062, 3068, 3078, 3085, 3097, 3103, 3109, 3118, 3152, 3184
Zero-point energy: 5.367 eV
Entropy at 298.15 K (vibrations below 60 cm^-1 counted as 60): 455.0 J/(mol K)
Rotational constants (GHz): 1.106, 0.597, 0.456